Computed bond dissociation enthalpies (isolated molecules, 298.15 K, from a machine-learned potential, ±2 kJ/mol)

NC(=O)CC#CCCl

{"bond": "C-N", "radicals_formed": "[NH2] + O=[C]CC#CCCl", "bond_dissociation_enthalpy_kj_per_mol": 426}
{"bond": "C-C", "radicals_formed": "N[C]=O + [CH2]C#CCCl", "bond_dissociation_enthalpy_kj_per_mol": 321}
{"bond": "C-C", "radicals_formed": "[CH2]C(N)=O + [C]#CCCl", "bond_dissociation_enthalpy_kj_per_mol": 516}
{"bond": "C-C", "radicals_formed": "[C]#CCC(N)=O + [CH2]Cl", "bond_dissociation_enthalpy_kj_per_mol": 505}
{"bond": "C-Cl", "radicals_formed": "[CH2]C#CCC(N)=O + [Cl]", "bond_dissociation_enthalpy_kj_per_mol": 295}
{"bond": "N-H", "radicals_formed": "[NH]C(=O)CC#CCCl + [H]", "bond_dissociation_enthalpy_kj_per_mol": 482}
{"bond": "C-H", "radicals_formed": "NC(=O)[CH]C#CCCl + [H]", "bond_dissociation_enthalpy_kj_per_mol": 363}
{"bond": "C-H", "radicals_formed": "NC(=O)CC#C[CH]Cl + [H]", "bond_dissociation_enthalpy_kj_per_mol": 366}

NC(=O)CC#CCO

{"bond": "C-N", "radicals_formed": "[NH2] + O=[C]CC#CCO", "bond_dissociation_enthalpy_kj_per_mol": 424}
{"bond": "C-C", "radicals_formed": "N[C]=O + [CH2]C#CCO", "bond_dissociation_enthalpy_kj_per_mol": 321}
{"bond": "C-C", "radicals_formed": "[CH2]C(N)=O + [C]#CCO", "bond_dissociation_enthalpy_kj_per_mol": 511}
{"bond": "C-C", "radicals_formed": "[C]#CCC(N)=O + [CH2]O", "bond_dissociation_enthalpy_kj_per_mol": 502}
{"bond": "C-O", "radicals_formed": "[CH2]C#CCC(N)=O + [OH]", "bond_dissociation_enthalpy_kj_per_mol": 339}
{"bond": "N-H", "radicals_formed": "[NH]C(=O)CC#CCO + [H]", "bond_dissociation_enthalpy_kj_per_mol": 480}
{"bond": "C-H", "radicals_formed": "NC(=O)[CH]C#CCO + [H]", "bond_dissociation_enthalpy_kj_per_mol": 361}
{"bond": "C-H", "radicals_formed": "NC(=O)CC#C[CH]O + [H]", "bond_dissociation_enthalpy_kj_per_mol": 350}
{"bond": "O-H", "radicals_formed": "NC(=O)CC#CC[O] + [H]", "bond_dissociation_enthalpy_kj_per_mol": 444}

NC(=O)CC#CC[N+](=O)[O-]

{"bond": "C-N", "radicals_formed": "[NH2] + O=[C]CC#CC[N+](=O)[O-]", "bond_dissociation_enthalpy_kj_per_mol": 433}
{"bond": "C-C", "radicals_formed": "N[C]=O + [CH2]C#CC[N+](=O)[O-]", "bond_dissociation_enthalpy_kj_per_mol": 331}
{"bond": "C-C", "radicals_formed": "[CH2]C(N)=O + [C]#CC[N+](=O)[O-]", "bond_dissociation_enthalpy_kj_per_mol": 528}
{"bond": "C-C", "radicals_formed": "[C]#CCC(N)=O + [CH2][N+](=O)[O-]", "bond_dissociation_enthalpy_kj_per_mol": 515}
{"bond": "N-H", "radicals_formed": "[NH]C(=O)CC#CC[N+](=O)[O-] + [H]", "bond_dissociation_enthalpy_kj_per_mol": 488}
{"bond": "C-H", "radicals_formed": "NC(=O)[CH]C#CC[N+](=O)[O-] + [H]", "bond_dissociation_enthalpy_kj_per_mol": 366}
{"bond": "C-H", "radicals_formed": "NC(=O)CC#C[CH][N+](=O)[O-] + [H]", "bond_dissociation_enthalpy_kj_per_mol": 363}
{"bond": "C-N", "radicals_formed": "[CH2]C#CCC(N)=O + O=[N+][O-]", "bond_dissociation_enthalpy_kj_per_mol": 200}

NC(=O)CC#CCc1ccccc1

{"bond": "C-N", "radicals_formed": "[NH2] + O=[C]CC#CCc1ccccc1", "bond_dissociation_enthalpy_kj_per_mol": 428}
{"bond": "C-C", "radicals_formed": "N[C]=O + [CH2]C#CCc1ccccc1", "bond_dissociation_enthalpy_kj_per_mol": 323}
{"bond": "C-C", "radicals_formed": "[CH2]C(N)=O + [C]#CCc1ccccc1", "bond_dissociation_enthalpy_kj_per_mol": 514}
{"bond": "C-C", "radicals_formed": "[C]#CCC(N)=O + [CH2]c1ccccc1", "bond_dissociation_enthalpy_kj_per_mol": 473}
{"bond": "C-C", "radicals_formed": "[CH2]C#CCC(N)=O + [c]1ccccc1", "bond_dissociation_enthalpy_kj_per_mol": 383}
{"bond": "N-H", "radicals_formed": "[NH]C(=O)CC#CCc1ccccc1 + [H]", "bond_dissociation_enthalpy_kj_per_mol": 483}
{"bond": "C-H", "radicals_formed": "NC(=O)[CH]C#CCc1ccccc1 + [H]", "bond_dissociation_enthalpy_kj_per_mol": 359}
{"bond": "C-H", "radicals_formed": "NC(=O)CC#C[CH]c1ccccc1 + [H]", "bond_dissociation_enthalpy_kj_per_mol": 333}
{"bond": "C-H", "radicals_formed": "NC(=O)CC#CCc1[c]cccc1 + [H]", "bond_dissociation_enthalpy_kj_per_mol": 472}
{"bond": "C-H", "radicals_formed": "NC(=O)CC#CCc1c[c]ccc1 + [H]", "bond_dissociation_enthalpy_kj_per_mol": 471}
{"bond": "C-H", "radicals_formed": "NC(=O)CC#CCc1cc[c]cc1 + [H]", "bond_dissociation_enthalpy_kj_per_mol": 473}